Tautomeric equilibria, computed (gas phase, 298.15 K, machine-learned potential, ±0.016 eV):

tautomer A,tautomer B,ΔH (A to B) (eV),ΔG (A to B) (eV),B at equilibrium (%)
CC(O)=CC(N)CBr,CC(=O)CC(N)CBr,-0.243,-0.280,>99
C=C(O)CC(N)CBr,CC(=O)CC(N)CBr,-0.474,-0.510,>99